Reaction enthalpies from bond strengths, calculated (isolated molecules, 298.15 K, bond dissociation enthalpies in kJ/mol, from a machine-learned potential, ±2 kJ/mol)

C#CCC=NC(=O)CB(O)O + Cl -> C#CCl + CC=NC(=O)CB(O)O
Broken: C-C in C#CCC=NC(=O)CB(O)O 468, Cl-H in Cl 431
Formed: C-Cl in C#CCl 459, C-H in CC=NC(=O)CB(O)O 380
ΔH = 899 - 839 = 60 kJ/mol

C=C(C)CC(=O)N=CC=O + F -> C=C(C)CF + O=CC=NC=O
Broken: C-C in C=C(C)CC(=O)N=CC=O 210, F-H in F 570
Formed: C-F in C=C(C)CF 414, C-H in O=CC=NC=O 276
ΔH = 780 - 690 = 90 kJ/mol